Bond strengths of O=C(OC[N+](=O)[O-])c1cccc(C2CC2)c1 (computed, gas phase, 298.15 K, machine-learned potential, ±3 kJ/mol)

bond: radicals formed | bond dissociation enthalpy (kJ/mol)
C-H: O=C(OC[N+](=O)[O-])c1[c]ccc(C2CC2)c1 + hydrogen atom ([H]) | 477.9
C-H: O=C(OC[N+](=O)[O-])c1[c]c(C2CC2)ccc1 + hydrogen atom ([H]) | 477.4
C-C: O=C(OC[N+](=O)[O-])c1c[c]ccc1 + [CH]1CC1 | 475.4
C-H: O=C(OC[N+](=O)[O-])c1c[c]cc(C2CC2)c1 + hydrogen atom ([H]) | 473.1
C-H: O=C(OC[N+](=O)[O-])c1cc[c]c(C2CC2)c1 + hydrogen atom ([H]) | 470.7
C-C: O=[C]OC[N+](=O)[O-] + [c]1cccc(C2CC2)c1 | 466.9
C-H: O=C(OC[N+](=O)[O-])c1cccc(C2[CH]C2)c1 + hydrogen atom ([H]) | 457.1
C-H: O=C(O[CH][N+](=O)[O-])c1cccc(C2CC2)c1 + hydrogen atom ([H]) | 417.1
C-O: O=[C]c1cccc(C2CC2)c1 + [O]C[N+](=O)[O-] | 415.6
C-H: O=C(OC[N+](=O)[O-])c1cccc([C]2CC2)c1 + hydrogen atom ([H]) | 411.4
C-O: [O]C(=O)c1cccc(C2CC2)c1 + [CH2][N+](=O)[O-] | 365.2
C-N: [CH2]OC(=O)c1cccc(C2CC2)c1 + O=[N+][O-] | 244.7